## Geometry (computed, isolated molecules, Å, at the energy minimum)

9
CH6NP
N 0.09 -1.17 0.96
H 0.19 -2.16 1.11
H 1.45 1.14 -0.39
H -0.15 1.56 0.24
P -0.07 -0.72 -0.68
H -0.54 -0.76 1.64
C 0.37 1.05 -0.56
H -1.47 -0.50 -0.80
H 0.13 1.54 -1.50

Structure: C[P@@H]N

18
C7H9OP
C 0.92 -2.16 1.42
H -2.44 -1.83 1.68
C -0.39 -2.45 1.80
C -1.16 -0.49 0.62
H -1.12 2.60 -0.62
C -1.42 -1.62 1.39
C 1.19 -1.04 0.65
O 0.50 0.89 -0.50
P -0.61 1.61 -1.51
H 0.02 3.45 -2.91
H 1.24 3.19 -1.64
H 2.20 -0.80 0.34
H -0.60 -3.32 2.40
C 0.15 -0.21 0.24
H 1.73 -2.80 1.73
H -1.96 0.16 0.31
H 1.16 2.11 -3.06
C 0.58 2.70 -2.35

Structure: C[P@@H]Oc1ccccc1

15
C3H10P2
C 0.34 -2.25 -0.01
H -1.85 0.82 0.35
H 1.49 3.00 -0.34
H -0.35 -2.99 0.40
C 1.01 2.25 0.28
H 0.19 -2.19 -1.09
H -2.36 -0.85 0.60
H 1.42 2.32 1.28
C -1.60 -0.22 0.13
H 0.59 0.65 -1.57
H -0.06 2.46 0.32
P 0.05 -0.63 0.83
H -1.64 -0.37 -0.95
H 1.36 -2.58 0.19
P 1.40 0.58 -0.40

Structure: C[P@@H]P(C)C

13
C2H7O2PS
H 2.56 0.04 0.57
H 2.21 0.63 2.20
H -0.56 0.75 1.70
H 1.50 -0.90 1.65
H -2.06 -0.57 -2.10
S -0.29 -0.51 -0.61
C -1.70 0.19 -1.41
O -0.75 -1.65 0.15
P 0.39 1.08 0.70
C 1.80 0.10 1.35
O 0.75 -0.68 -1.58
H -2.46 0.42 -0.67
H -1.39 1.08 -1.96

Structure: C[P@@H]S(C)(=O)=O